## Bonds broken and formed (calculated, isolated molecules, 298.15 K, bond dissociation enthalpies in kJ/mol, ±2 kJ/mol)

CSCC(N)CBr + CCl -> C + CSCC(N)(Cl)CBr: ΔH -39.1 kJ/mol
  broken: H-C in CSCC(N)CBr 349.7, C-Cl in CCl 349.7
  formed: H-C in C 438.0, C-Cl in CSCC(N)(Cl)CBr 300.5

OC1CCN(O)CC1 + [H][H] -> O + OC1CCNCC1: ΔH -195.1 kJ/mol
  broken: O-N in OC1CCN(O)CC1 264.9, H-H in [H][H] 435.4
  formed: O-H in O 496.4, N-H in OC1CCNCC1 399.0